Calculated conformers (isolated molecules, atoms numbered as in the SMILES, hydrogens last, ±0.004 eV)

CC[C@@H]1CCC=C[C@H]1[S@@](C)=O:

conformer  shape                                  ΔE (eV)
1          C1-C2-C3-C4 -59°; C7-C8-S9-C10 -53°    0.000
2          C1-C2-C3-C4 -57°; C7-C8-S9-C10 -159°   0.004
3          C1-C2-C3-C4 -165°; C7-C8-S9-C10 -157°  0.005
4          C1-C2-C3-C4 -58°; C7-C8-S9-C10 70°     0.020
5          C1-C2-C3-C4 67°; C7-C8-S9-C10 74°      0.040

CC[C@@H]1CCC=C[C@@H]1c1ccc(C(F)(F)F)cc1:

conformer  shape                                                       ΔE (eV)
1          C1-C2-C3-C4 -69°; C7-C8-C9-C10 140°; C11-C12-C13-F14 145°   0.000
2          C1-C2-C3-C4 -70°; C7-C8-C9-C10 140°; C11-C12-C13-F14 11°    0.001
3          C1-C2-C3-C4 -166°; C7-C8-C9-C10 138°; C11-C12-C13-F14 143°  0.009
4          C1-C2-C3-C4 -166°; C7-C8-C9-C10 139°; C11-C12-C13-F14 44°   0.010
5          C1-C2-C3-C4 -56°; C7-C8-C9-C10 150°; C11-C12-C13-F14 -33°   0.018

CN(C)[C@@H]1C=CCCC1:

conformer  shape              ΔE (eV)
1          C1-N2-C4-C5 66°    0.000
2          C1-N2-C4-C5 -163°  0.043
3          C1-N2-C4-C5 70°    0.044
4          C1-N2-C4-C5 168°   0.069

CN(C)[C@@H]1C=CCC[C@@H]1C(F)(F)F:

conformer  shape                                  ΔE (eV)
1          C1-N2-C4-C5 -75°; C8-C9-C10-F11 -54°   0.000
2          C1-N2-C4-C5 -10°; C8-C9-C10-F11 -177°  0.045
3          C1-N2-C4-C5 -87°; C8-C9-C10-F11 168°   0.126
4          C1-N2-C4-C5 57°; C8-C9-C10-F11 -74°    0.318

CN(C)[C@@H]1C=CCC[C@@H]1N:

conformer  shape                                                                  ΔE (eV)
1          C1-N2-C4-C5 177°; C8-C9-N10-H25 -173°                                  0.000
2          C1-N2-C4-C5 -130°; C8-C9-N10-H25 -60°                                  0.014
3          C1-N2-C4-C5 54°; C8-C9-N10-H25 -77°                                    0.050
4          C1-N2-C4-C5 -77°; C8-C9-N10-H25 152°; hydrogen bond N10-H···N2 2.29 Å  0.050

CN(C)[C@@H]1C=CCC[C@H]1N:

conformer  shape                                   ΔE (eV)
1          C1-N2-C4-C5 51°; C8-C9-N10-H25 172°     0.000
2          C1-N2-C4-C5 74°; C8-C9-N10-H25 62°      0.111
3          C1-N2-C4-C5 69°; C8-C9-N10-H25 -50°     0.130
4          C1-N2-C4-C5 -155°; C8-C9-N10-H25 -179°  0.146
5          C1-N2-C4-C5 -64°; C8-C9-N10-H25 -175°   0.175